Bond strengths of FC(F)(F)c1cccnc1-c1cccs1, calculated (isolated molecules, 298.15 K, from a machine-learned potential, ±0.6 kcal/mol)

| bond | radicals formed | bond dissociation enthalpy (kcal/mol) |
| --- | --- | --- |
| C-F | [F] + F[C](F)c1cccnc1-c1cccs1 | 119.2 |
| C-H | FC(F)(F)c1cccnc1-c1cc[c]s1 + [H] | 117.3 |
| C-C | FC(F)(F)c1[c]nccc1 + [c]1cccs1 | 116.7 |
| C-H | FC(F)(F)c1cccnc1-c1c[c]cs1 + [H] | 115.4 |
| C-H | FC(F)(F)c1c[c]cnc1-c1cccs1 + [H] | 114.4 |
| C-H | FC(F)(F)c1cccnc1-c1[c]ccs1 + [H] | 113.9 |
| C-H | FC(F)(F)c1[c]ccnc1-c1cccs1 + [H] | 113.1 |
| C-H | FC(F)(F)c1cc[c]nc1-c1cccs1 + [H] | 107.4 |
| C-C | F[C](F)F + [c]1cccnc1-c1cccs1 | 104.7 |